Calculated bond lengths and angles (gas phase, atoms numbered as in the SMILES, hydrogens last)

**CC(=O)O[C@H]1CC[C@@H]1CC#N**

bond	length (Å)
C1-C2	1.498
C2=O3	1.205
C2-O4	1.345
O4-C5	1.429
C5-C6	1.527
C6-C7	1.546
C7-C8	1.547
C8-C9	1.523
C9-C10	1.463
C10#N11	1.156
C8-C5	1.538
C1-H12	1.084
C1-H13	1.088
C1-H14	1.088
C5-H15	1.090
C6-H16	1.088
C6-H17	1.086
C7-H18	1.089
C7-H19	1.086
C8-H20	1.091
C9-H21	1.088
C9-H22	1.091

angle	value (degrees)
C1-C2-O3	125.5
C1-C2-O4	111.3
O3-C2-O4	123.2
C2-O4-C5	115.4
O4-C5-C6	113.5
O4-C5-C8	118.8
C6-C5-C8	89.4
C5-C6-C7	87.7
C6-C7-C8	88.3
C7-C8-C9	119.4
C7-C8-C5	87.3
C9-C8-C5	119.9
C8-C9-C10	111.4
C9-C10-N11	177.5

**CC(=O)O[C@H]1CC[C@@H]1CCO**

bond	length (Å)
C1-C2	1.498
C2=O3	1.210
C2-O4	1.335
O4-C5	1.442
C5-C6	1.531
C6-C7	1.546
C7-C8	1.552
C8-C9	1.520
C9-C10	1.521
C10-O11	1.413
C8-C5	1.549
C1-H12	1.084
C1-H13	1.088
C1-H14	1.088
C5-H15	1.086
C6-H16	1.088
C6-H17	1.087
C7-H18	1.088
C7-H19	1.088
C8-H20	1.091
C9-H21	1.094
C9-H22	1.094
C10-H23	1.096
C10-H24	1.090
O11-H25	0.965

angle	value (degrees)
C1-C2-O3	124.6
C1-C2-O4	111.6
O3-C2-O4	123.8
C2-O4-C5	115.6
O4-C5-C6	108.0
O4-C5-C8	112.0
C6-C5-C8	89.7
C5-C6-C7	89.2
C6-C7-C8	89.1
C7-C8-C9	113.5
C7-C8-C5	88.4
C9-C8-C5	114.4
C8-C9-C10	114.4
C9-C10-O11	113.5

**CC(=O)O[C@H]1CC[C@H]1Cl**

bond	length (Å)
C1-C2	1.498
C2=O3	1.203
C2-O4	1.350
O4-C5	1.424
C5-C6	1.541
C6-C7	1.550
C7-C8	1.533
C8-Cl9	1.767
C8-C5	1.536
C1-H10	1.088
C1-H11	1.088
C1-H12	1.084
C5-H13	1.086
C6-H14	1.086
C6-H15	1.088
C7-H16	1.087
C7-H17	1.086
C8-H18	1.087

angle	value (degrees)
C1-C2-O3	126.0
C1-C2-O4	110.8
O3-C2-O4	123.2
C2-O4-C5	114.6
O4-C5-C6	111.5
O4-C5-C8	109.0
C6-C5-C8	87.1
C5-C6-C7	88.7
C6-C7-C8	86.9
C7-C8-Cl9	119.4
C7-C8-C5	89.5
Cl9-C8-C5	119.2

**CC(=O)O[C@H]1CC[C@@H]1Cl**

bond	length (Å)
C1-C2	1.498
C2=O3	1.203
C2-O4	1.351
O4-C5	1.420
C5-C6	1.537
C6-C7	1.549
C7-C8	1.536
C8-Cl9	1.771
C8-C5	1.520
C1-H10	1.088
C1-H11	1.084
C1-H12	1.088
C5-H13	1.088
C6-H14	1.089
C6-H15	1.084
C7-H16	1.087
C7-H17	1.085
C8-H18	1.087

angle	value (degrees)
C1-C2-O3	126.0
C1-C2-O4	111.0
O3-C2-O4	123.0
C2-O4-C5	114.7
O4-C5-C6	119.4
O4-C5-C8	113.7
C6-C5-C8	88.2
C5-C6-C7	87.3
C6-C7-C8	87.2
C7-C8-Cl9	119.0
C7-C8-C5	88.4
Cl9-C8-C5	118.3

**CC(=O)O[C@H]1CC[C@H]1N**

bond	length (Å)
C1-C2	1.500
C2=O3	1.205
C2-O4	1.347
O4-C5	1.435
C5-C6	1.532
C6-C7	1.546
C7-C8	1.540
C8-N9	1.437
C8-C5	1.560
C1-H10	1.088
C1-H11	1.084
C1-H12	1.088
C5-H13	1.086
C6-H14	1.088
C6-H15	1.086
C7-H16	1.090
C7-H17	1.086
C8-H18	1.090
N9-H19	1.012
N9-H20	1.011

angle	value (degrees)
C1-C2-O3	125.4
C1-C2-O4	110.9
O3-C2-O4	123.7
C2-O4-C5	115.0
O4-C5-C6	108.5
O4-C5-C8	111.4
C6-C5-C8	88.4
C5-C6-C7	89.1
C6-C7-C8	88.6
C7-C8-N9	116.7
C7-C8-C5	88.4
N9-C8-C5	122.4